Heats of reaction, computed (isolated molecules, 298.15 K, machine-learned potential, ±2 kJ/mol)

reaction                                                                                              type                                             reaction enthalpy (kJ/mol)  Gibbs energy of reaction (kJ/mol)
2-ethynylfuran (C#Cc1ccco1) + chlorine (ClCl) = C#Cc1occc1Cl + hydrogen chloride (Cl)                 chlorination of the aromatic ring                -108.4                      -106.9
2-ethynylfuran (C#Cc1ccco1) + nitric acid (O[N+](=O)[O-]) = C#Cc1occc1[N+](=O)[O-] + water (O)        nitration of the aromatic ring with nitric acid  -104.5                      -99.4
2-ethynylthiophene (C#Cc1cccs1) + nitric acid (O[N+](=O)[O-]) = C#Cc1cc([N+](=O)[O-])cs1 + water (O)  nitration of the aromatic ring with nitric acid  -117.1                      -112.0
2-ethynylthiophene (C#Cc1cccs1) + chlorine (ClCl) = C#Cc1cc(Cl)cs1 + hydrogen chloride (Cl)           chlorination of the aromatic ring                -113.6                      -112.0
C#CC#CCC#C + chlorine (ClCl) = C#CC#CC(Cl)C#C + hydrogen chloride (Cl)                                chlorination of a saturated carbon               -93.5                       -92.1
C#CC#CCC#C + hydrogen ([H][H]) = C#CCC#CC=C                                                           hydrogenation of the C#C bond to C=C             -166.4                      -131.5
C#CCB(O)O + chlorine (ClCl) = C#CC(Cl)B(O)O + hydrogen chloride (Cl)                                  chlorination of a saturated carbon               -95.8                       -93.8
C#CCB(O)O + hydrogen ([H][H]) = C=CCB(O)O                                                             hydrogenation of the C#C bond to C=C             -159.1                      -122.5